Geometry (calculated, gas phase, Å, at the energy minimum):

13
C5H6ClN
H -0.13 -2.49 0.44
Cl -2.09 1.19 -1.27
H 0.60 2.33 -0.13
C -0.30 0.58 -1.14
C 0.36 1.28 -0.02
N 0.30 -0.66 1.34
C -0.07 -1.43 0.26
H 0.57 -1.11 2.19
C 0.58 0.67 1.15
H -0.59 -1.53 -1.77
H 1.01 1.18 2.00
H 0.07 0.87 -2.11
C -0.31 -0.89 -0.94
SMILES: ClC1C=CNC=C1

13
C5H6FN
C 1.17 0.65 -0.01
C 0.70 0.32 -1.22
C -0.90 -0.26 0.95
H 0.50 0.98 2.01
H -1.57 -0.43 1.78
C 0.48 0.22 1.23
H -0.85 -0.51 -2.30
H 1.22 0.57 -2.13
N -0.50 -0.34 -1.38
H -2.28 -0.97 -0.51
H 2.10 1.18 0.07
C -1.30 -0.56 -0.29
F 1.22 -0.86 1.81
SMILES: FC1C=CNC=C1

16
C6H8FN
H -0.54 1.28 -1.45
C 0.42 1.88 0.33
C -1.29 0.06 0.15
F -0.54 2.85 0.57
C 0.99 -1.42 -0.38
C -1.14 -1.17 0.66
H 1.78 -2.12 -0.62
H -2.23 0.57 0.28
N 0.05 -1.88 0.54
H 1.27 2.36 -0.16
H 0.73 1.47 1.29
C -0.16 0.78 -0.55
H 1.67 0.09 -1.63
H 0.01 -2.87 0.69
H -1.93 -1.67 1.20
C 0.92 -0.20 -0.92
SMILES: FCC1C=CNC=C1

17
C7H8N2
C 0.93 0.74 -0.28
H -0.54 -2.53 -1.63
H -1.06 1.48 -0.53
H -0.46 -0.30 1.86
N 1.17 -1.53 -0.98
N -0.23 2.76 2.60
H 1.39 1.69 -0.05
C -0.56 0.61 -0.11
C -0.95 0.55 1.39
H 1.75 -2.17 -1.48
H -2.03 0.43 1.49
C -0.20 -1.62 -1.17
C -1.04 -0.64 -0.81
C -0.55 1.78 2.09
H -2.10 -0.77 -0.99
C 1.70 -0.28 -0.66
H 2.77 -0.20 -0.74
SMILES: N#CCC1C=CNC=C1

24
C12H10N2
H -2.23 -0.69 -1.57
H 0.30 2.22 -1.72
C 0.20 2.11 -0.65
C -1.31 -1.09 -1.16
N 0.86 -5.40 -1.36
C 0.21 -2.93 -0.89
C -0.49 -0.28 -0.39
H -1.88 0.99 1.87
C 1.04 -2.12 -0.11
C -0.97 -2.41 -1.41
C -1.02 1.42 1.37
C 1.05 2.76 0.14
C 0.57 -4.30 -1.15
H -0.23 2.23 3.16
C 0.69 -0.81 0.13
H 1.49 3.37 2.06
H 1.83 3.40 -0.25
H 1.34 -0.18 0.73
C -0.85 1.17 -0.11
H -1.80 1.36 -0.62
H 1.96 -2.53 0.29
H -1.61 -3.04 -2.01
N 1.01 2.66 1.53
C -0.13 2.10 2.09
SMILES: N#Cc1ccc(C2C=CNC=C2)cc1